Isomers of C58 with a closed shell (from a machine-learned potential, ±4 kcal/mol), calculated

- C58 no. 819: pairs of pentagons that share an edge 6, roundness (shortest over longest axis) 0.74, energy above the lowest C58 cage with a closed shell 36.6 kcal/mol
- C58 no. 1036: pairs of pentagons that share an edge 7, roundness (shortest over longest axis) 0.75, energy above the lowest C58 cage with a closed shell 77.2 kcal/mol
- C58 no. 232: pairs of pentagons that share an edge 10, roundness (shortest over longest axis) 0.62, energy above the lowest C58 cage with a closed shell 132.5 kcal/mol
- C58 no. 206: pairs of pentagons that share an edge 10, roundness (shortest over longest axis) 0.57, energy above the lowest C58 cage with a closed shell 147.4 kcal/mol
- C58 no. 120: pairs of pentagons that share an edge 10, roundness (shortest over longest axis) 0.59, energy above the lowest C58 cage with a closed shell 157.7 kcal/mol
- C58 no. 43: pairs of pentagons that share an edge 12, roundness (shortest over longest axis) 0.61, energy above the lowest C58 cage with a closed shell 172.2 kcal/mol
- C58 no. 22: pairs of pentagons that share an edge 12, roundness (shortest over longest axis) 0.55, energy above the lowest C58 cage with a closed shell 185.5 kcal/mol
- C58 no. 33: pairs of pentagons that share an edge 12, roundness (shortest over longest axis) 0.56, energy above the lowest C58 cage with a closed shell 189.8 kcal/mol